A distorted molecule, calculated forces (eV/Å, ±0.009) and positions (Å). Atoms in the order of the SMILES, hydrogens last

**C=C[C@@H](O)OC/C=C/C(F)F**

Energy above the relaxed shape: 6.572 eV

atom Fx Fy Fz x y z
C1 3.653 7.489 -8.048 -2.465 -1.898 2.502
C2 -0.630 -3.724 8.373 -2.038 -1.077 1.328
C3 0.090 6.392 2.159 -1.104 -0.015 1.424
O4 1.685 -6.635 -0.715 -0.327 0.188 2.619
O5 -1.041 -1.866 0.410 -0.331 0.087 0.279
C6 11.744 -5.610 -1.014 0.258 1.294 0.195
C7 -0.522 -4.124 -2.400 1.183 1.246 -1.097
C8 6.196 14.047 -0.616 1.266 -0.010 -1.922
C9 3.353 0.503 9.566 2.066 0.170 -3.293
F10 0.009 0.893 -1.191 2.993 -0.894 -3.159
F11 -3.543 -0.981 -5.932 1.379 0.027 -4.280
H12 2.271 0.648 4.411 -1.937 -1.752 3.308
H13 -4.198 -5.286 -0.967 -3.005 -2.651 2.301
H14 -2.253 -0.900 -4.186 -2.409 -1.091 0.419
H15 0.550 -2.558 -0.736 -1.674 1.091 1.554
H16 -1.674 4.809 0.262 0.154 -0.909 2.668
H17 -5.871 7.312 -0.099 -0.307 2.018 0.135
H18 -2.738 -0.107 -0.788 1.197 1.441 0.952
H19 -0.902 -1.098 0.413 1.832 2.131 -1.364
H20 -5.968 -7.660 1.587 0.686 -0.698 -1.775
H21 -0.211 -1.545 -0.489 2.588 1.187 -3.231